Calculated positions (Å) and forces (eV/Å, ±0.009), distorted molecules. Atoms in the order of the SMILES, hydrogens last

C=C/C=C(\Cl)C(=O)CC#N:

Energy above the relaxed shape: 2.646 eV

atom x y z Fx Fy Fz
C1 -2.258 -2.567 -1.205 1.885 7.319 3.084
C2 -0.937 -1.965 -1.040 -8.040 0.433 1.457
C3 -0.893 -0.741 -0.296 5.698 0.586 -1.148
C4 0.374 -0.005 -0.099 -4.059 -7.277 -2.876
Cl5 1.744 -0.850 -0.696 0.825 0.139 -0.173
C6 0.502 1.062 0.691 -4.716 5.487 1.911
O7 -0.565 1.635 1.090 2.080 -1.174 -0.158
C8 1.773 1.694 0.837 2.683 3.999 -0.439
C9 1.713 3.056 1.613 0.066 -6.082 -3.670
N10 1.586 4.055 2.107 -0.264 3.919 2.065
H11 -3.235 -1.988 -0.912 2.221 -0.902 -0.302
H12 -2.476 -3.387 -1.686 -0.421 -4.483 -2.461
H13 -0.192 -2.550 -1.315 3.659 -1.933 -1.233
H14 -1.770 -0.348 0.045 -1.998 1.136 0.937
H15 2.332 1.053 1.454 1.463 -0.846 0.516
H16 2.312 1.843 -0.220 -1.082 -0.318 2.491

COC(=O)[C@H]1C(=O)N[C@@H]1c1ccco1:

Energy above the relaxed shape: 11.190 eV

atom x y z Fx Fy Fz
C1 -2.423 2.578 2.208 11.778 8.236 -0.282
O2 -1.093 2.204 1.399 -3.828 -1.201 4.125
C3 -1.033 0.903 1.784 2.453 -0.599 -8.159
O4 -1.877 0.064 1.906 -0.086 0.844 2.099
C5 0.312 0.483 0.689 -4.950 -4.775 5.986
C6 1.230 0.102 1.707 6.359 -2.941 -0.551
O7 2.004 0.607 2.466 -1.004 0.555 0.811
N8 1.362 -1.261 1.106 0.199 3.617 3.118
C9 0.309 -1.037 0.298 -0.150 2.019 -5.639
C10 0.838 -1.091 -1.339 -24.221 -17.408 11.547
C11 0.110 -1.884 -2.298 3.014 1.094 0.174
C12 0.874 -1.721 -3.496 3.407 7.463 13.760
C13 1.852 -0.705 -3.118 -5.276 -5.406 0.117
O14 1.588 -0.482 -1.766 21.914 16.828 -10.875
H15 -2.209 3.662 2.212 -1.172 -0.554 0.084
H16 -2.337 2.207 3.101 1.027 -1.827 5.067
H17 -3.177 2.249 1.878 -10.237 -4.127 -5.826
H18 0.579 1.070 -0.036 1.120 4.031 -3.499
H19 1.845 -2.083 1.131 1.702 -2.276 0.931
H20 -0.539 -1.638 0.525 -1.089 -0.248 -0.686
H21 -0.741 -2.431 -2.119 -1.519 -1.308 0.363
H22 0.659 -2.064 -4.281 -2.475 -4.703 -11.347
H23 2.429 -0.303 -3.818 3.035 2.689 -1.321